Geometry (calculated, isolated molecules, Å, at the energy minimum)

32
C14H10N6O2
C 4.2027 -1.4598 0.4271
C -0.6702 -1.6804 1.4683
H -6.1930 3.9413 0.8871
H 0.1350 -2.4186 1.4832
C 3.0056 -1.0642 -1.6650
O -1.6225 -1.7283 2.2132
C 4.2189 -1.2019 -2.3715
N 1.8533 -0.8207 -2.3584
C 5.3799 -1.4601 -1.6871
H 6.3109 -1.5661 -2.2251
H 6.2963 -1.7931 0.2399
C -1.2811 0.4197 0.2273
N -4.3648 3.4538 0.0564
H -2.5860 -0.2974 1.6112
C 5.3715 -1.5902 -0.2806
H -2.5402 2.7430 -0.6110
C -3.3734 2.5671 0.0478
C 0.7679 -0.8040 -0.2366
H -0.1647 -0.5048 -2.1831
C -5.3876 3.2204 0.8802
N -4.4357 1.2029 1.6994
C 0.7603 -0.6946 -1.6586
C 2.9994 -1.1931 -0.2589
H -6.2503 1.9137 2.3629
C -3.4175 1.4368 0.8774
O -0.9168 1.2455 -0.5799
C -5.4195 2.1001 1.6964
N -2.4318 0.4473 0.9365
N -0.4560 -0.7164 0.4917
H 4.1713 -1.5503 1.5032
N 1.8416 -1.0501 0.4533
H 4.1965 -1.0978 -3.4465
SMILES: O=CN(C(=O)Nc1cnccn1)c1cnc2ccccc2n1

17
C4H8O3S2
C 0.7158 0.4192 -0.0444
O 0.4633 -0.3567 2.2020
H 1.4593 1.1358 -0.4055
H 2.5050 -1.6111 1.2843
S 2.7484 -1.4687 -0.0229
H -1.8753 -1.0487 -0.6798
H -2.9750 0.3552 -0.6949
O -0.6271 0.8731 -2.2437
C -2.0554 -0.0542 -0.2831
H 0.5395 1.6210 1.8217
H -2.0953 -0.0566 0.8028
C 1.0604 -0.9936 -0.4785
H 1.0122 -1.0603 -1.5636
O -1.0292 2.3338 -0.2686
H 0.3656 -1.7121 -0.0509
S -0.7811 1.0383 -0.8303
C 0.5689 0.5858 1.4555
SMILES: CS(=O)(=O)[C@@H](C=O)CS

20
C4H9NO4S2
H 1.4254 -1.6338 -0.5452
C 1.2847 1.2176 2.0902
H -0.2289 0.2461 -2.4302
C 0.9607 -2.1858 -1.3568
H 1.0194 -3.2566 -1.1767
C -0.7889 -0.0137 -1.5335
O -1.1527 1.6367 2.9198
O -1.3297 -2.3115 -2.5982
C -0.9201 1.2596 0.3855
H 1.1185 0.1552 2.2387
H 1.6988 1.6736 2.9870
N -0.1738 0.5788 -0.3707
H -1.9829 1.4646 0.2341
O -0.0508 3.3939 1.5554
H 1.4001 -1.9361 -2.3182
H -1.8482 0.2264 -1.6682
S -0.2676 2.0123 1.8608
H 1.9162 1.4097 1.2294
O -1.3209 -2.1352 -0.1149
S -0.7594 -1.8019 -1.3884
SMILES: CS(=O)(=O)/C=N/CS(C)(=O)=O

24
C6H6Cl2N2O6S2
H -2.8468 -0.9236 -0.9195
H -3.6415 -0.3560 1.2935
H 2.1275 -2.9040 0.3355
C 1.4242 1.4663 -0.6255
C -2.1237 -0.8310 -0.1101
C 0.0532 -0.9041 -1.1149
S 0.6328 2.9690 -0.5342
O -1.8422 -0.0406 2.1673
C -2.6539 0.0136 1.0176
N 2.2191 1.2291 0.3839
O -0.9619 -0.1447 -0.6302
N 1.3698 3.3293 0.8835
H -2.7651 1.0419 0.6596
O 1.6565 -2.5524 -0.4322
H -1.8454 -1.8217 0.2497
Cl 3.0578 2.3430 2.6334
O 0.6105 -1.3741 1.1670
S 1.1679 0.3232 -1.9491
O 0.3852 1.0186 -2.9145
C 0.8034 -1.6438 0.0122
O 2.3910 -0.3229 -2.2671
H -0.9320 -0.1973 1.8942
Cl -0.4279 -2.0325 -2.4012
C 2.1416 2.3148 1.2010
SMILES: O=C(O)[C@@](Cl)(OCCO)S(=O)(=O)c1nc(Cl)ns1

46
C16H25NO3S
C -0.8296 -1.1875 -4.0719
C -1.3001 0.1193 -4.0646
C -0.5277 -0.8429 2.6511
C -1.3616 0.2530 1.9896
H -1.1822 -0.3384 -0.0711
O 3.6702 3.8142 -0.7950
H 2.1574 2.3843 -2.3647
O 1.5981 -2.4794 -1.0435
H 1.0612 0.4754 0.6168
C 2.3905 3.2981 -0.4579
H 0.4888 -0.5503 2.9077
C 0.2919 1.1904 0.3243
S -0.4344 -2.3461 1.6012
H 1.6921 4.1186 -0.6234
H 0.5107 -4.3831 2.3449
C 0.4010 -3.4021 2.7999
C -1.0836 0.5688 0.5304
H -1.2044 -1.8993 -4.7940
C 0.5545 1.6523 -1.1187
H -3.1249 -0.8877 1.4837
H 2.5263 -0.8741 -1.5935
H -3.0635 -0.5462 4.4537
H 1.3852 -3.0039 3.0381
H -2.0444 0.4381 -4.7805
C 0.1319 0.6401 -2.1643
H -3.4818 0.5824 2.3934
C -0.8184 1.0134 -3.1165
C 0.6190 -0.6746 -2.2114
H -0.1969 -3.4793 3.7030
H 1.1330 -2.5499 -0.1970
H -1.8552 1.2571 0.1710
H -0.0786 2.5303 -1.2910
H -1.2045 2.0249 -3.0924
C -2.7797 -0.2421 2.2906
H -1.1728 1.1495 2.5884
H 2.3535 3.0405 0.6034
H 2.6812 1.2765 -1.0983
C -2.6156 -1.0362 3.5924
C 2.0053 2.1076 -1.3197
N 1.5976 -1.0650 -1.2363
C 0.1304 -1.5811 -3.1491
H 4.3189 3.1262 -0.6363
H -3.0201 -2.0447 3.5057
O -1.2020 -1.1118 3.8518
H 0.3812 2.0587 0.9826
H 0.5021 -2.5941 -3.1327
SMILES: CS[C@@H]1OCC[C@@H]1CC[C@@H](CCO)c1ccccc1NO

46
C16H25NO3S
H 0.2280 -0.9566 -2.8277
H 2.4612 -1.4392 1.7322
H 1.5126 3.4738 -4.3774
H 0.4546 0.8663 3.7480
C 0.8110 1.0454 -3.1005
C -2.1624 -3.1379 2.7023
C -0.3192 -1.2337 1.7447
C -1.4301 0.3153 -3.3437
H -2.1434 0.5187 3.8116
H -1.3491 2.0573 2.0107
H 2.7607 0.2968 1.6358
H -1.0789 0.3809 -5.5220
H 0.5664 -2.8922 0.7219
C -1.1369 -3.5235 1.8487
H 2.7697 3.2461 -3.1358
O -1.9768 1.3298 2.0476
H -0.7652 0.9948 -0.7065
N -1.4363 0.4834 3.0860
C 1.9420 -0.3553 3.5052
C 1.7549 3.5909 -3.3249
H -1.0379 -4.5572 1.5495
C 2.0540 -0.4565 1.9910
H -1.1375 -0.7106 -0.7700
H 2.9331 -0.4320 3.9501
H 1.6727 0.4551 -0.5093
O 0.5264 1.0657 -4.4764
H -1.9985 -0.5899 -3.5458
H -1.3142 1.9685 -4.7660
H 1.2964 -1.2572 -0.5562
H 1.3424 -1.1861 3.8913
C -0.1655 0.0187 -2.5264
H 0.3789 0.7603 1.5165
C 0.7200 -0.2435 1.2668
H 1.8603 0.7730 -2.9982
H -2.8738 -3.8630 3.0699
H -2.0720 1.0051 -2.7967
C -0.8982 0.9704 -4.6264
C -2.2735 -1.8037 3.0713
C -0.2334 -2.5765 1.3790
O 1.4041 0.8844 3.9313
H -3.0748 -1.4847 3.7263
H 1.6755 4.6382 -3.0456
C -0.3697 0.0252 -1.0217
C 0.9073 -0.2808 -0.2504
S 0.5735 2.6787 -2.3166
C -1.3585 -0.8625 2.6065
SMILES: CS[C@@H]1OCC[C@@H]1CC[C@H](CCO)c1ccccc1NO